## Calculated vibrations (gas phase, harmonic)

### CN(/C=C/[N+](=O)[O-])CC(N)=O, C5H9N3O3

Harmonic vibrations (cm^-1): 37, 46, 60, 126, 139, 149, 201, 282, 296, 317, 350, 385, 434, 493, 542, 572, 605, 659, 730, 770, 786, 862, 904, 992, 1004, 1023, 1096, 1118, 1151, 1234, 1240, 1299, 1354, 1357, 1376, 1388, 1448, 1466, 1475, 1498, 1521, 1568, 1626, 1691, 1779, 3019, 3072, 3096, 3131, 3150, 3196, 3277, 3595, 3730
Zero-point energy: 411 kJ/mol
Entropy at 298.15 K (vibrations below 60 cm^-1 counted as 60): 449.7 J/(mol K)
Rotational constants (GHz): 2.433, 0.495, 0.464

### CN(/C=C\[N+](=O)[O-])CC(N)=O, C5H9N3O3

Harmonic vibrations (cm^-1): 53, 74, 87, 93, 171, 227, 277, 290, 334, 373, 398, 434, 450, 525, 539, 578, 658, 710, 714, 767, 829, 862, 878, 939, 980, 1011, 1099, 1111, 1157, 1189, 1261, 1288, 1351, 1358, 1390, 1415, 1460, 1468, 1479, 1496, 1509, 1553, 1640, 1690, 1771, 3043, 3063, 3117, 3124, 3138, 3144, 3271, 3537, 3699
Zero-point energy: 413 kJ/mol
Entropy at 298.15 K (vibrations below 60 cm^-1 counted as 60): 433.4 J/(mol K)
Rotational constants (GHz): 2.412, 0.634, 0.590

### CO[C@@H]1CC[C@@H]2COCC[C@H]2[C@H](C(=O)O)C1, C12H20O4

Harmonic vibrations (cm^-1): 39, 47, 84, 100, 127, 134, 145, 192, 208, 242, 252, 296, 323, 341, 355, 368, 395, 442, 473, 485, 519, 523, 555, 619, 629, 654, 767, 795, 816, 862, 897, 917, 936, 946, 979, 1005, 1018, 1024, 1035, 1072, 1090, 1098, 1122, 1135, 1148, 1154, 1164, 1170, 1187, 1194, 1210, 1222, 1227, 1251, 1270, 1280, 1292, 1308, 1312, 1333, 1337, 1348, 1364, 1372, 1386, 1390, 1397, 1400, 1409, 1420, 1425, 1430, 1479, 1481, 1487, 1492, 1498, 1505, 1511, 1516, 1516, 1810, 2958, 2968, 2982, 2999, 3006, 3017, 3025, 3028, 3040, 3044, 3050, 3056, 3062, 3082, 3092, 3095, 3097, 3108, 3141, 3762
Zero-point energy: 834 kJ/mol
Entropy at 298.15 K (vibrations below 60 cm^-1 counted as 60): 513.8 J/(mol K)
Rotational constants (GHz): 0.651, 0.416, 0.284

### OCCc1ccccc1C(F)F, C9H10F2O

Harmonic vibrations (cm^-1): 54, 74, 87, 122, 159, 217, 248, 312, 344, 359, 438, 446, 482, 551, 565, 596, 661, 749, 773, 791, 864, 876, 904, 957, 978, 1008, 1038, 1069, 1081, 1086, 1098, 1153, 1179, 1192, 1212, 1234, 1260, 1321, 1334, 1366, 1395, 1404, 1418, 1424, 1492, 1504, 1513, 1533, 1632, 1657, 3023, 3057, 3108, 3119, 3126, 3171, 3192, 3206, 3221, 3824
Zero-point energy: 462 kJ/mol
Entropy at 298.15 K (vibrations below 60 cm^-1 counted as 60): 434.5 J/(mol K)
Rotational constants (GHz): 0.966, 0.952, 0.593

### CO[C@@H]1CC[C@@H](Oc2ccccc2)C1, C12H16O2

Harmonic vibrations (cm^-1): 23, 53, 75, 93, 118, 174, 210, 241, 278, 311, 349, 416, 421, 453, 495, 522, 584, 622, 661, 704, 760, 766, 815, 834, 835, 863, 896, 899, 923, 948, 973, 978, 996, 1014, 1023, 1040, 1050, 1092, 1105, 1106, 1147, 1170, 1185, 1193, 1200, 1210, 1227, 1262, 1270, 1281, 1324, 1328, 1338, 1352, 1359, 1372, 1390, 1398, 1467, 1475, 1484, 1490, 1492, 1505, 1518, 1532, 1635, 1652, 3000, 3019, 3057, 3058, 3064, 3070, 3076, 3118, 3127, 3131, 3137, 3182, 3189, 3203, 3211, 3219
Zero-point energy: 681 kJ/mol
Entropy at 298.15 K (vibrations below 60 cm^-1 counted as 60): 469.0 J/(mol K)
Rotational constants (GHz): 2.028, 0.313, 0.294